Computed conformers (gas phase, atoms numbered as in the SMILES, hydrogens last, machine-learned potential, ±0.004 eV)

CN(C)c1[nH]c(C(F)(F)C#N)cc1N

{"conformer": "1", "shape": "C1-N2-C4-N5 -117°; N5-C6-C7-F8 -62°; C12-C13-N14-H23 -14°", "delta_e_ev": 0.000}
{"conformer": "2", "shape": "C1-N2-C4-N5 -75°; N5-C6-C7-F8 -159°; C12-C13-N14-H23 -167°", "delta_e_ev": 0.020}
{"conformer": "3", "shape": "C1-N2-C4-N5 110°; N5-C6-C7-F8 41°; C12-C13-N14-H23 -139°", "delta_e_ev": 0.046}
{"conformer": "4", "shape": "C1-N2-C4-N5 -112°; N5-C6-C7-F8 -153°; C12-C13-N14-H23 17°", "delta_e_ev": 0.052}

O=C1OC[C@H](CCO)[C@H]1CCO

{"conformer": "1", "shape": "C4-C5-C6-C7 150°; C5-C6-C7-O8 65°; C6-C7-O8-H20 -83°; C5-C9-C10-C11 55°; C9-C10-C11-O12 -75°; hydrogen bond O8-H···O12 1.88 Å", "delta_e_ev": 0.000}
{"conformer": "2", "shape": "C4-C5-C6-C7 60°; C5-C6-C7-O8 58°; C6-C7-O8-H20 177°; C5-C9-C10-C11 -172°; C9-C10-C11-O12 -83°; hydrogen bond O12-H···O1 1.87 Å", "delta_e_ev": 0.024}
{"conformer": "3", "shape": "C4-C5-C6-C7 -176°; C5-C6-C7-O8 -59°; C6-C7-O8-H20 -177°; C5-C9-C10-C11 -158°; C9-C10-C11-O12 66°", "delta_e_ev": 0.067}
{"conformer": "4", "shape": "C4-C5-C6-C7 67°; C5-C6-C7-O8 -63°; C6-C7-O8-H20 -75°; C5-C9-C10-C11 167°; C9-C10-C11-O12 43°; hydrogen bond O12-H···O1 2.15 Å", "delta_e_ev": 0.068}
{"conformer": "5", "shape": "C4-C5-C6-C7 160°; C5-C6-C7-O8 59°; C6-C7-O8-H20 72°; C5-C9-C10-C11 -87°; C9-C10-C11-O12 58°; hydrogen bond O12-H···O8 1.93 Å", "delta_e_ev": 0.070}